Calculated conformers (gas phase, atoms numbered as in the SMILES, hydrogens last, ±0.004 eV)

**C/N=C(\[SiH3])CCOC**

conformer: shape, energy above the lowest (eV)
- 1: N2-C3-C5-C6 -100°; C3-C5-C6-O7 -60°; C5-C6-O7-C8 176°, 0.000
- 2: N2-C3-C5-C6 -103°; C3-C5-C6-O7 -60°; C5-C6-O7-C8 -86°, 0.056
- 3: N2-C3-C5-C6 -101°; C3-C5-C6-O7 -174°; C5-C6-O7-C8 -178°, 0.078
- 4: N2-C3-C5-C6 -128°; C3-C5-C6-O7 49°; C5-C6-O7-C8 179°, 0.092
- 5: N2-C3-C5-C6 -117°; C3-C5-C6-O7 47°; C5-C6-O7-C8 66°, 0.104

**C/N=C(/[SiH3])CN(C)C**

- 1: N2-C3-C5-N6 -150°; C3-C5-N6-C7 78°, 0.000
- 2: N2-C3-C5-N6 -64°; C3-C5-N6-C7 -63°, 0.092
- 3: N2-C3-C5-N6 -97°; C3-C5-N6-C7 62°, 0.176

**C/N=C(/[SiH3])CO**

- 1: N2-C3-C5-O6 -178°; C3-C5-O6-H15 79°, 0.000
- 2: N2-C3-C5-O6 -60°; C3-C5-O6-H15 -60°, 0.075
- 3: N2-C3-C5-O6 -63°; C3-C5-O6-H15 -173°, 0.100

**C/N=C(/[SiH3])COC**

- 1: N2-C3-C5-O6 -54°; C3-C5-O6-C7 -64°, 0.000
- 2: N2-C3-C5-O6 89°; C3-C5-O6-C7 175°, 0.043

**C/N=C(\[SiH3])COC**

- 1: N2-C3-C5-O6 129°; C3-C5-O6-C7 -73°, 0.000
- 2: N2-C3-C5-O6 -135°; C3-C5-O6-C7 -173°, 0.002

**C/N=C(/[SiH3])CP(C)C**

- 1: N2-C3-C5-P6 -113°; C3-C5-P6-C7 77°, 0.000
- 2: N2-C3-C5-P6 -93°; C3-C5-P6-C7 -53°, 0.001
- 3: N2-C3-C5-P6 108°; C3-C5-P6-C7 -175°, 0.034